Bonds broken and formed, calculated (gas phase, 298.15 K, bond dissociation enthalpies in kcal/mol, ±0.5 kcal/mol)

FCCCCc1ccccc1 + hydrogen sulfide, S → SCc1ccccc1 + CCCF; broken C-C in FCCCCc1ccccc1 77.7, S-H in hydrogen sulfide, S 90.9; formed C-S in SCc1ccccc1 62.3, C-H in CCCF 101.7; ΔH 168.6 - 164.0 = 4.6 kcal/mol

N#CCCC#N + hydrogen peroxide, OO → water, O + N#CCC(O)C#N; broken H-C in N#CCCC#N 94.5, O-O in hydrogen peroxide, OO 50.1; formed H-O in water, O 118.6, C-O in N#CCC(O)C#N 85.8; ΔH 144.6 - 204.4 = -59.8 kcal/mol

N#CCCCC=O + chlorine, ClCl → N#CCCCl + O=CCCl; broken C-C in N#CCCCC=O 84.9, Cl-Cl in chlorine, ClCl 57.8; formed C-Cl in N#CCCCl 84.0, C-Cl in O=CCCl 74.6; ΔH 142.7 - 158.6 = -15.9 kcal/mol

N#CCCCCCO + hydrogen bromide, Br → N#CCCBr + 1-propanol, CCCO; broken C-C in N#CCCCCCO 91.0, Br-H in hydrogen bromide, Br 87.2; formed C-Br in N#CCCBr 70.2, C-H in 1-propanol, CCCO 101.5; ΔH 178.2 - 171.7 = 6.5 kcal/mol

N#CCCCCl + hydrogen bromide, Br → N#CC(Br)CCCl + hydrogen, [H][H]; broken C-H in N#CCCCCl 94.0, Br-H in hydrogen bromide, Br 87.2; formed C-Br in N#CC(Br)CCCl 59.1, H-H in hydrogen, [H][H] 104.1; ΔH 181.2 - 163.2 = 18.0 kcal/mol